**Computed binding of pairs of molecules (isolated molecules, best geometry found, against the relaxed molecules far apart, machine-learned potential, ±0.004 eV)**

pair: energy gained on contact (eV); closest contact
CSSCCF with FC(F)F (fluoroform): 0.136; F···H 2.35 Å
COCC=N with O=c1cc[nH]c(=O)[nH]1 (uracil): 0.416; N···H 1.88 Å
C[C@@H](Br)[S@@](C)=O with CNC(C)=O (N-methylacetamide): 0.366; O···H 1.96 Å
C (methane) with C#N (hydrogen cyanide): 0.038; H···H 2.57 Å